Computed tautomeric equilibria (gas phase, 298.15 K, machine-learned potential, ±1.7 kJ/mol)

{"tautomer_a": "CC(=O)CCN(C)N=O", "tautomer_b": "C=C(O)CCN(C)N=O", "delta_h_a_to_b_kj_per_mol": 57, "delta_g_a_to_b_kj_per_mol": 56}
{"tautomer_a": "CC(=O)CCN(C)N=O", "tautomer_b": "CC(O)=CCN(C)N=O", "delta_h_a_to_b_kj_per_mol": 31, "delta_g_a_to_b_kj_per_mol": 36}
{"tautomer_a": "CC(=O)CN(C)N=O", "tautomer_b": "CC(O)=CN(C)N=O", "delta_h_a_to_b_kj_per_mol": 23, "delta_g_a_to_b_kj_per_mol": 25}
{"tautomer_a": "CC(=O)CN(C)N=O", "tautomer_b": "C=C(O)CN(C)N=O", "delta_h_a_to_b_kj_per_mol": 40, "delta_g_a_to_b_kj_per_mol": 45}
{"tautomer_a": "CC(=O)NCN(C)N=O", "tautomer_b": "C=C(O)NCN(C)N=O", "delta_h_a_to_b_kj_per_mol": 108, "delta_g_a_to_b_kj_per_mol": 110}
{"tautomer_a": "CC(=O)NCN(C)N=O", "tautomer_b": "CC(O)=NCN(C)N=O", "delta_h_a_to_b_kj_per_mol": 50, "delta_g_a_to_b_kj_per_mol": 56}
{"tautomer_a": "CN(C[N+](=O)[O-])N=O", "tautomer_b": "CN(C=[N+]([O-])O)N=O", "delta_h_a_to_b_kj_per_mol": 57, "delta_g_a_to_b_kj_per_mol": 57}
{"tautomer_a": "C#CCN(C=O)CC(=O)O", "tautomer_b": "C#CCN(C=O)C=C(O)O", "delta_h_a_to_b_kj_per_mol": 82, "delta_g_a_to_b_kj_per_mol": 85}